**Deprotonation enthalpies, computed (gas phase, 298.15 K, ±2 kJ/mol)**

CC(=O)CC(Cl)C1CC1

ion formed: atom | deprotonation enthalpy (kJ/mol)
[CH2-]C(=O)CC(Cl)C1CC1: C | 1499.0

CC(=O)CC(Cl)CC(C)=O

[CH2-]C(=O)CC(Cl)CC(C)=O: C | 1485.5

CC(=O)CC(Cl)COC(F)(F)F

[CH2-]C(=O)CC(Cl)COC(F)(F)F: C | 1475.6